Calculated geometry (isolated molecules, Å, at the energy minimum):

CC(=O)O[C@](O)(C#N)COC(F)(F)F, C6H6F3NO4

Rotational constants (GHz): 1.505, 0.337, 0.318

20
C6H6F3NO4
N -1.70 1.64 -1.66
C -2.61 -2.21 0.85
O 0.96 0.67 0.20
F -3.12 -1.49 1.85
C -0.77 -0.82 0.60
C 2.78 2.16 0.27
O -1.88 -1.47 0.00
O 0.48 -0.99 -1.38
H 3.49 2.67 -0.38
H 0.91 -0.50 -2.09
H 2.23 2.88 0.87
C 1.82 1.38 -0.57
F -3.61 -2.74 0.17
O 1.78 1.35 -1.78
F -1.90 -3.19 1.40
H -0.07 -1.54 1.02
H -1.10 -0.11 1.36
C -0.05 -0.07 -0.51
C -0.96 0.89 -1.18
H 3.30 1.48 0.94

CC(C)CC(=O)OCC1CCC1, C10H18O2

Rotational constants (GHz): 1.819, 0.449, 0.399

30
C10H18O2
C 2.03 -0.36 -3.67
C 1.38 0.20 -2.41
H -0.61 0.29 -3.25
C -0.11 -0.12 -2.38
H -2.26 -0.75 0.45
C -2.02 -0.63 1.50
H -3.56 0.89 1.83
H -1.85 1.83 3.40
H -0.93 1.24 1.17
H -3.70 -0.43 3.01
H -1.77 -1.60 1.93
C -0.94 0.42 1.88
C 2.09 -0.35 -1.17
H -0.59 0.29 -1.49
H 1.10 0.74 2.51
H 1.94 -1.45 -3.70
H 1.55 0.04 -4.57
H 0.46 -0.89 2.84
H 3.09 -0.11 -3.72
H -1.49 0.19 3.98
H 1.96 -1.43 -1.11
C 0.46 -0.06 2.14
C 1.56 0.29 0.08
H 3.15 -0.13 -1.22
C -1.79 0.78 3.12
C -3.01 0.15 2.40
H -0.26 -1.20 -2.37
O 1.56 1.48 0.29
O 1.05 -0.61 0.94
H 1.51 1.29 -2.40

C=Cc1nc(F)c[nH]1, C5H5FN2

Rotational constants (GHz): 5.114, 1.457, 1.134

13
C5H5FN2
C 0.07 -0.00 -0.10
N -0.13 0.05 1.21
C 1.35 0.00 -0.78
C -2.13 -0.05 0.16
C -1.47 0.02 1.35
H 3.45 0.07 -0.69
H -3.17 -0.10 -0.09
N -1.11 -0.07 -0.77
H 2.55 0.11 0.94
H -1.22 -0.12 -1.76
C 2.52 0.06 -0.14
H 1.32 -0.04 -1.87
F -2.01 0.06 2.55

NS(=O)(=O)c1c(NOCCO)ncc2nnsc12, C7H9N5O4S2

Rotational constants (GHz): 0.745, 0.263, 0.206

27
C7H9N5O4S2
C 1.17 -0.56 3.40
C -0.15 -0.11 2.82
N 1.25 1.58 0.47
S 0.76 0.31 -4.00
C -1.27 -0.21 -0.52
H -0.20 0.97 2.73
O 2.26 -0.05 2.66
N -1.36 -0.16 0.86
H -3.60 -0.74 -2.76
H -2.18 -0.69 1.14
C -0.30 0.04 -2.68
H 2.35 -0.58 1.85
H 1.64 1.29 1.36
O 2.12 1.12 -1.81
H 1.53 2.50 0.16
C -1.55 -0.27 -3.23
H 1.20 -1.65 3.45
H 1.26 -0.17 4.41
C -2.62 -0.51 -2.37
O 2.10 -0.68 -0.11
C -0.13 0.07 -1.29
H -0.98 -0.45 3.45
N -0.48 -0.03 -5.14
S 1.49 0.48 -0.69
N -2.48 -0.49 -1.06
N -1.60 -0.30 -4.60
O -0.24 -0.70 1.53

CC(=O)ON1CCO[C@H](Br)C1, C6H10BrNO3

Rotational constants (GHz): 1.521, 0.422, 0.383

21
C6H10BrNO3
C -0.28 1.09 0.64
O -0.52 -0.44 -1.13
C 0.47 1.31 1.93
H -1.20 -1.26 -3.34
H -0.30 -0.07 -4.33
C -0.89 -0.22 -3.43
H -1.35 0.98 0.83
H 0.42 -2.16 0.47
H 0.41 -1.77 2.98
C 0.01 -1.25 0.92
H 1.54 1.45 1.73
O 0.77 1.06 -2.24
C 0.67 -0.99 2.27
C -0.09 0.22 -2.24
Br 2.64 -1.15 2.09
H 0.08 2.18 2.46
H -0.10 1.92 -0.05
H -1.06 -1.38 1.10
N 0.27 -0.13 0.04
H -1.78 0.40 -3.50
O 0.30 0.21 2.82

C[C@H](CCCc1ccccc1)OS(C)(=O)=O, C12H18O3S

Rotational constants (GHz): 0.878, 0.249, 0.208

34
C12H18O3S
H -1.59 3.35 -0.31
C -2.08 -0.66 -1.08
O -0.00 1.51 -1.71
H 0.74 -2.37 0.25
C -1.81 -1.23 0.30
C -0.51 -0.76 0.94
H 2.04 1.05 -0.24
C 3.66 0.96 1.17
O -2.20 0.80 -0.90
H -3.28 -2.24 -1.86
H -4.20 -0.96 -1.06
S -1.40 1.68 -1.93
O -1.91 1.46 -3.25
H -1.80 -2.32 0.21
H 4.06 1.92 0.88
H 4.25 -1.61 3.30
C -3.35 -1.17 -1.71
H -1.23 -0.84 -1.74
C 2.63 -1.51 1.89
H 2.23 -2.48 2.17
C 2.00 -0.77 0.89
C -1.91 3.25 -1.34
H -0.49 -1.08 1.98
C 3.77 -1.02 2.53
H -0.48 0.33 0.95
H 0.74 -0.96 -0.81
C 4.29 0.22 2.17
H -3.51 -0.69 -2.67
H -2.66 -0.97 0.94
H 5.17 0.60 2.65
C 2.52 0.47 0.54
H -2.99 3.32 -1.43
C 0.74 -1.28 0.23
H -1.42 3.98 -1.97